**Reaction enthalpies from bond strengths (computed, isolated molecules, 298.15 K, bond dissociation enthalpies in kJ/mol, machine-learned potential, ±3 kJ/mol)**

Nc1cccc(C[N+](=O)[O-])c1 + O -> O=[N+]([O-])CO + Nc1ccccc1; broken C-C in Nc1cccc(C[N+](=O)[O-])c1 430, O-H in O 496; formed C-O in O=[N+]([O-])CO 404, C-H in Nc1ccccc1 470; ΔH 926 - 874 = 52 kJ/mol

O=C(O)CCc1cccc(-c2cccs2)c1 + [H][H] -> CC(=O)O + Cc1cccc(-c2cccs2)c1; broken C-C in O=C(O)CCc1cccc(-c2cccs2)c1 313, H-H in [H][H] 435; formed C-H in CC(=O)O 413, C-H in Cc1cccc(-c2cccs2)c1 375; ΔH 748 - 788 = -40 kJ/mol

O=C(O)CCc1cccc(C(=O)O)c1 + CCl -> COC(=O)CCc1cccc(C(=O)O)c1 + Cl; broken O-H in O=C(O)CCc1cccc(C(=O)O)c1 460, C-Cl in CCl 350; formed O-C in COC(=O)CCc1cccc(C(=O)O)c1 369, H-Cl in Cl 431; ΔH 810 - 800 = 10 kJ/mol

O=C(O)CCc1cccc(CO)c1 + BrBr -> O=C(O)CCc1cccc(Br)c1 + OCBr; broken C-C in O=C(O)CCc1cccc(CO)c1 415, Br-Br in BrBr 192; formed C-Br in O=C(O)CCc1cccc(Br)c1 344, C-Br in OCBr 287; ΔH 607 - 631 = -24 kJ/mol

O=C(O)c1cccc(CCc2ccccc2)c1 + CCl -> CCc1ccccc1 + O=C(O)c1cccc(CCl)c1; broken C-C in O=C(O)c1cccc(CCc2ccccc2)c1 280, C-Cl in CCl 350; formed C-C in CCc1ccccc1 324, C-Cl in O=C(O)c1cccc(CCl)c1 299; ΔH 630 - 623 = 7 kJ/mol